Calculated isomers (isolated molecules, 298.15 K, ±0.8 kJ/mol)

C5H10O2S

isomer: ΔH relative to the lowest isomer listed (kJ/mol)
- CO[C@@H]1C[C@@H](S)CO1: 0.3
- CO[C@@H]1C[C@H](S)CO1: 0.0

C9H16ClNO3

- COC(=O)[C@@H]1C[C@@](Cl)(CO)CCCN1: 6.5
- COC(=O)[C@@H]1C[C@](Cl)(CO)CCCN1: 0.0

C8H7F2N

- Fc1ccc([C@@H]2C[N@]2F)cc1: 7.6
- Fc1ccc([C@@H]2C[N@@]2F)cc1: 0.0

C6H8OS

- C#C[C@@H]1C[C@@H]1[S@@](C)=O: 13.7
- C#C[C@@H]1C[C@@H]1[S@](C)=O: 10.4
- C#C[C@@H]1C[C@H]1[S@@](C)=O: 1.5
- C#C[C@@H]1C[C@H]1[S@](C)=O: 0.0